# Reaction enthalpies from bond strengths, computed (gas phase, 298.15 K, bond dissociation enthalpies in kcal/mol, ±0.5 kcal/mol)

CC(C)C1CCCCS1 + methane, C -> CC(C)(C)C1CCCCS1 + hydrogen, [H][H]
Broken: C-H in CC(C)C1CCCCS1 95.3, C-H in methane, C 104.7
Formed: C-C in CC(C)(C)C1CCCCS1 84.7, H-H in hydrogen, [H][H] 104.1
ΔH = 200.0 - 188.8 = 11.2 kcal/mol